# Calculated bonds broken and formed (gas phase, 298.15 K, bond dissociation enthalpies in kJ/mol, ±2 kJ/mol)

COc1cccc(C(C)(C)C)c1C#N + hydrogen ([H][H]) -> methanol (CO) + CC(C)(C)c1ccccc1C#N: ΔH -50.4 kJ/mol
  broken: O-C in COc1cccc(C(C)(C)C)c1C#N 429.2, H-H in hydrogen ([H][H]) 435.4
  formed: O-H in methanol (CO) 438.1, C-H in CC(C)(C)c1ccccc1C#N 476.9

CCC(O)=CC(=O)Cc1cccs1 + hydrogen peroxide (OO) -> CCC(O)=CO + 2-carboxymethylthiophene (O=C(O)Cc1cccs1): ΔH -238.5 kJ/mol
  broken: C-C in CCC(O)=CC(=O)Cc1cccs1 462.2, O-O in hydrogen peroxide (OO) 209.5
  formed: C-O in CCC(O)=CO 455.3, C-O in 2-carboxymethylthiophene (O=C(O)Cc1cccs1) 454.9

COOCC(F)F + ammonia (N) -> methylamine (CN) + OOCC(F)F: ΔH 20.4 kJ/mol
  broken: C-O in COOCC(F)F 288.3, N-H in ammonia (N) 448.6
  formed: C-N in methylamine (CN) 352.4, O-H in OOCC(F)F 364.1